Geometry and vibrations (calculated, gas phase, Å, at the energy minimum):

C#C[C@@H]1[C@@H](C(=O)Nc2nnc[nH]2)C[C@@H]2CCN[C@]21[C@@H](N)Br, C13H17BrN6O:

Frequencies (harmonic, cm-1): 27, 30, 41, 58, 73, 97, 119, 130, 138, 142, 177, 198, 214, 267, 280, 313, 316, 344, 357, 382, 392, 415, 422, 470, 492, 528, 588, 609, 627, 632, 647, 657, 664, 683, 699, 709, 726, 732, 761, 803, 828, 830, 841, 878, 917, 932, 943, 969, 970, 1000, 1011, 1024, 1036, 1051, 1067, 1095, 1099, 1105, 1131, 1152, 1172, 1184, 1197, 1198, 1216, 1222, 1243, 1245, 1251, 1278, 1286, 1308, 1321, 1349, 1358, 1362, 1368, 1380, 1438, 1449, 1456, 1469, 1502, 1506, 1517, 1543, 1567, 1649, 1675, 1735, 2165, 3007, 3008, 3055, 3066, 3079, 3080, 3090, 3125, 3140, 3144, 3282, 3455, 3523, 3546, 3563, 3609, 3618
Zero-point energy: 806.5 kJ/mol
Entropy at 298.15 K (vibrations below 60 cm^-1 counted as 60): 600.4 J/(mol K)
Rotational constants (GHz): 0.510, 0.135, 0.115

38
C#C[C@@H]1[C@@H](C(=O)Nc2nnc[nH]2)C[C@@H]2CCN[C@]21[C@@H](N)Br
H -1.4659 -1.8374 -0.9212
C -0.8486 0.0898 2.5658
C -1.2998 -1.2161 -0.0455
H 1.3226 0.2916 -0.0755
C -0.8454 0.2053 -0.4633
C 0.4519 2.0130 0.6848
H -0.9938 -1.4551 3.8607
H 0.7225 -1.7422 0.0881
H -1.6303 0.9415 -0.2835
H -0.1342 2.3196 -1.6535
H -0.8594 -3.0182 2.3131
N 0.6643 3.1043 -3.9485
H 1.7149 -0.3608 3.0719
O -0.3983 -0.6569 -2.6781
H 1.1752 1.3721 -6.6042
C 0.3182 1.8985 -3.5910
H 0.9860 -2.4663 3.6858
H 0.2619 0.0276 -4.5240
H -1.5361 0.7527 2.0482
N -0.1465 1.5693 -2.3301
H 0.2985 -3.7473 1.2050
H 0.4772 4.2730 0.8766
C 0.0398 -2.8329 1.7342
N 1.0688 3.0153 -5.2720
N 1.4513 -0.9164 2.2698
N 0.4663 1.0110 -4.6017
C -0.1160 -1.6579 0.7880
H -2.2152 -1.1727 0.5426
C 0.9426 1.7696 -5.6332
C 0.4516 3.2174 0.7595
C 0.2623 -0.4222 1.6160
H -2.3077 -0.4828 3.8202
N -1.5811 -0.8989 3.2552
C 1.2169 -2.3433 2.6232
C 0.4030 0.5769 0.4396
C -0.4555 0.3033 -1.9257
H 2.1245 -2.9114 2.4256
Br 0.0135 1.3868 3.8770

C#C[C@@H]1[C@@H](C(=O)Nc2nnc[nH]2)C[C@H]2CCN[C@]21[C@H](N)Br, C13H17BrN6O:

Frequencies (harmonic, cm-1): 18, 43, 46, 60, 71, 110, 118, 132, 143, 153, 194, 199, 213, 260, 281, 309, 343, 345, 379, 393, 401, 414, 428, 490, 495, 533, 582, 590, 630, 630, 636, 645, 660, 666, 702, 726, 731, 768, 772, 797, 812, 828, 849, 864, 899, 937, 958, 969, 971, 981, 1011, 1035, 1040, 1052, 1053, 1079, 1089, 1094, 1116, 1118, 1163, 1190, 1192, 1200, 1225, 1241, 1246, 1252, 1262, 1270, 1288, 1290, 1307, 1326, 1350, 1354, 1363, 1373, 1384, 1442, 1460, 1463, 1496, 1509, 1519, 1542, 1571, 1644, 1673, 1728, 2164, 2986, 3056, 3062, 3078, 3090, 3095, 3096, 3108, 3125, 3130, 3282, 3455, 3524, 3530, 3605, 3628, 3656
Zero-point energy: 806.6 kJ/mol
Entropy at 298.15 K (vibrations below 60 cm^-1 counted as 60): 595.5 J/(mol K)
Rotational constants (GHz): 0.462, 0.159, 0.150

38
C#C[C@@H]1[C@@H](C(=O)Nc2nnc[nH]2)C[C@H]2CCN[C@]21[C@H](N)Br
H -0.8632 2.4963 5.4913
H -2.0819 0.3964 -0.0228
C -0.3539 1.7642 4.8918
C -1.5421 -0.7774 -2.3139
C -0.1303 -2.2006 0.3006
H 2.4458 -0.7130 -1.4352
N 0.6148 -0.0504 4.2087
N 1.1437 0.5728 1.9832
H 2.3220 -1.0347 0.2703
N -0.9647 -1.2249 -3.5087
H -0.3221 -3.2384 0.0363
H -1.6495 -1.5930 -4.1510
H 0.5509 -2.2160 1.1513
C -1.4294 -1.4671 0.6561
H -1.5784 -1.3741 1.7308
H 2.2045 1.5004 -0.7332
O 0.4125 2.4727 0.9969
C 1.3809 0.8427 -0.4535
C 1.7720 -0.6348 -0.5822
C 0.4771 -1.4191 -0.8849
C 0.9049 1.3604 0.8936
H -0.3838 1.8468 -1.2588
H -0.3976 -0.5232 -3.9623
C 1.2945 1.2774 -3.9095
C -0.5684 -0.3212 -1.2235
N -1.2322 -0.1483 0.0624
H -2.1988 -1.5434 -1.9129
Br -2.8900 0.7401 -2.5845
C 0.2329 0.9765 -1.4803
H 1.4718 -0.3672 1.8543
C 0.6126 0.8190 3.2351
C 0.7859 1.1228 -2.8264
N -0.0121 0.5681 5.2809
H -0.1154 2.7551 2.9666
H 1.7263 1.4237 -4.8689
H -2.2959 -1.9977 0.2447
H 0.6327 -2.0712 -1.7393
N 0.0238 1.9803 3.5969

C=CCBCCC(C)=O, C7H13BO:

Frequencies (harmonic, cm-1): 55, 63, 80, 88, 135, 145, 199, 249, 276, 393, 420, 473, 506, 543, 607, 628, 736, 772, 843, 872, 910, 943, 950, 978, 1008, 1020, 1034, 1065, 1096, 1141, 1179, 1193, 1217, 1260, 1288, 1329, 1352, 1357, 1395, 1423, 1451, 1473, 1476, 1478, 1491, 1673, 1765, 2583, 2991, 3028, 3037, 3040, 3043, 3107, 3110, 3114, 3142, 3156, 3160, 3239
Zero-point energy: 489.1 kJ/mol
Entropy at 298.15 K (vibrations below 60 cm^-1 counted as 60): 434.4 J/(mol K)
Rotational constants (GHz): 1.913, 1.317, 0.995

22
C=CCBCCC(C)=O
H -0.8518 -3.0261 -0.0324
C -0.3656 0.8184 1.5430
H 1.7164 1.2597 1.0797
H 0.6402 2.6517 0.9925
C -0.1349 -2.2733 -0.3407
H -0.5711 1.8429 -2.4351
H -1.3643 1.1824 1.2811
C 0.6850 -1.6437 0.7583
C -0.0675 -1.9294 -1.6290
H 1.5293 -1.1017 0.3352
C 0.7207 1.5815 0.7792
O 1.5920 1.0989 -1.3849
H -1.2551 -1.3023 2.0762
C 0.6313 1.4306 -0.7226
H 1.0584 -2.4329 1.4155
H 0.6323 -1.1815 -1.9778
H -1.3572 0.8439 -1.2034
C -0.7047 1.7033 -1.3668
H -1.1879 2.5740 -0.9243
H -0.2862 1.0611 2.6121
H -0.6994 -2.4100 -2.3624
B -0.3600 -0.7476 1.5064